## Tautomers (computed, gas phase, 298.15 K, ±1.2 to 4 kJ/mol)

| tautomer A | tautomer B | ΔH (A to B) (kJ/mol) | ΔG (A to B) (kJ/mol) |
| --- | --- | --- | --- |
| C=CCC(O)=Nc1cccc(CO)c1 | C=CCC(=O)Nc1cccc(CO)c1 | -47.3 | -48.8 |
| C=CC=C(O)Nc1cccc(CO)c1 | C=CCC(=O)Nc1cccc(CO)c1 | -82.2 | -82.1 |
| N#Cn1c(=O)cc(O)[nH]c1=O | N#CN1C(=O)CC(=O)NC1=O | -30.8 | -33.6 |
| N#Cn1c(O)cc(=O)[nH]c1=O | N#CN1C(=O)CC(=O)NC1=O | -34.6 | -37.5 |
| N#Cn1c(O)cc(O)nc1=O | N#CN1C(=O)CC(=O)NC1=O | -69.4 | -73.4 |
| N#Cn1c(O)cc(=O)nc1O | N#CN1C(=O)CC(=O)NC1=O | -112.4 | -115.2 |
| C=C(O)Oc1coc(N(C)C)n1 | CC(=O)Oc1coc(N(C)C)n1 | -104.3 | -107.2 |
| N#CCC1CCC(C(F)F)=C1O | N#CCC1CCC(C(F)F)C1=O | -38.8 | -38.3 |
| N#CCC1=C(O)C(C(F)F)CC1 | N#CCC1CCC(C(F)F)C1=O | -37.0 | -35.7 |
| COCCNC(O)=CB(O)O | COCCNC(=O)CB(O)O | -78.2 | -78.3 |
| COCCN=C(O)CB(O)O | COCCNC(=O)CB(O)O | -50.3 | -52.4 |
| CSCC(O)=NCC1CO1 | CSCC(=O)NCC1CO1 | -57.7 | -61.2 |
| CSC=C(O)NCC1CO1 | CSCC(=O)NCC1CO1 | -88.7 | -88.5 |
| CSC1C=C(S)C(O)O1 | CSC1CC(S)C(=O)O1 | -86.8 | -85.9 |
| CSC1CC(S)=C(O)O1 | CSC1CC(S)C(=O)O1 | -80.7 | -81.3 |
| CSC1CC(=S)C(O)O1 | CSC1CC(S)C(=O)O1 | -94.0 | -97.2 |
| CN(C)C=CN | CN(C)CC=N | 2.2 | 3.9 |
| OC(=NC12CCCOCNC1CCC2)NC1CCCCS1 | O=C(NC1CCCCS1)NC12CCCOCNC1CCC2 | -87.1 | -90.2 |
| OC(=NC1CCCCS1)NC12CCCOCNC1CCC2 | O=C(NC1CCCCS1)NC12CCCOCNC1CCC2 | -77.5 | -80.8 |
| N#CC=C(O)CC=CC1CC1 | N#CCC(=O)C=CCC1CC1 | -19.3 | -20.6 |
| N#CCC(=O)CC=CC1CC1 | N#CCC(=O)C=CCC1CC1 | -8.3 | -8.2 |
| N#CC=C(O)C=CCC1CC1 | N#CCC(=O)C=CCC1CC1 | -8.1 | -10.1 |
| N#CCC(O)=CC=CC1CC1 | N#CCC(=O)C=CCC1CC1 | -28.1 | -28.1 |
| [O-][N+](O)=CC#CC(F)(F)F | O=[N+]([O-])CC#CC(F)(F)F | -26.0 | -26.2 |
| C=C(O)ON1CCN(OC(=C)O)CC1 | CC(=O)ON1CCN(OC(C)=O)CC1 | -187.5 | -195.4 |
| C=C(O)ON1CCN(OC(C)=O)CC1 | CC(=O)ON1CCN(OC(C)=O)CC1 | -93.0 | -96.7 |